Computed electron affinities of radicals (gas phase, 298.15 K, machine-learned potential, ±0.5 kcal/mol)

radical               anion                  electron affinity (kcal/mol)
CC(C)CNC(=O)[CH]O     CC(C)CNC(=O)[CH-]O     24.2
CC(C)CNC(=O)[CH]N     CC(C)CNC(=O)[CH-]N     24.6
CC(C)CNC(=O)C[NH]     CC(C)CNC(=O)C[NH-]     34.7
[CH2]C(=O)NCC1CC1     [CH2-]C(=O)NCC1CC1     34.9
[CH2]C(=O)NCN(C)C     [CH2-]C(=O)NCN(C)C     37.5
[CH2]C(=O)NC[SiH3]    [CH2-]C(=O)NC[SiH3]    38.6
CC(C)[CH]C(=O)NCO     CC(C)[CH-]C(=O)NCO     41.8
[CH2]C(=O)NCF         [CH2-]C(=O)NCF         43.4
[CH2]C(=O)NCC(F)(F)F  [CH2-]C(=O)NCC(F)(F)F  44.4
CC(C)CC(=O)NC[O]      CC(C)CC(=O)NC[O-]      58.6
CC(C)CNC(=O)C[O]      CC(C)CNC(=O)C[O-]      59.7
CC(=O)[N]C[SiH3]      CC(=O)[N-]C[SiH3]      61.3
CC(=O)[N]CC1CC1       CC(=O)[N-]CC1CC1       62.1
CC(=O)[N]CN(C)C       CC(=O)[N-]CN(C)C       62.8
CC(C)C[N]C(=O)CN      CC(C)C[N-]C(=O)CN      65.1
CC(=O)[N]CF           CC(=O)[N-]CF           69.8
CC(C)CC(=O)[N]CO      CC(C)CC(=O)[N-]CO      70.8
CC(C)C[N]C(=O)CO      CC(C)C[N-]C(=O)CO      71.1
CC(=O)[N]CC(F)(F)F    CC(=O)[N-]CC(F)(F)F    74.1